**Reaction enthalpies from bond strengths, calculated (gas phase, 298.15 K, bond dissociation enthalpies in kcal/mol, ±0.5 kcal/mol)**

C=C(C)C(O)CC=O + [H][H] (hydrogen) -> CC=O (acetaldehyde) + C=C(C)CO; broken C-C in C=C(C)C(O)CC=O 67.2, H-H in [H][H] (hydrogen) 104.1; formed C-H in CC=O (acetaldehyde) 95.3, C-H in C=C(C)CO 81.6; ΔH 171.3 - 176.9 = -5.6 kcal/mol

C=C(C)CC(O)Cl + OO (hydrogen peroxide) -> C=C(C)CC(O)(O)Cl + O (water); broken C-H in C=C(C)CC(O)Cl 95.0, O-O in OO (hydrogen peroxide) 50.1; formed C-O in C=C(C)CC(O)(O)Cl 99.7, H-O in O (water) 118.6; ΔH 145.1 - 218.3 = -73.2 kcal/mol